**Isomers, computed (gas phase, 298.15 K)**

C5H9NO2 (±0.8 kJ/mol)

isomer: relative enthalpy (kJ/mol)
CC(=O)OC/C=C\N: 0
CC(=O)OC/C=C/N: 10

C6H10N2O (±1.7 kJ/mol)

C=CCCC(=N)C(N)=O: 0
C=C(C)[C@](N)(O)CC#N: 27
CC(=O)C[C@H]1CCN=N1: 82
CC(=O)NN1C=CCC1: 86

C10H14O2 (±0.9 kJ/mol)

C=CO[C@H](C#CC)/C=C/CCO: 0
C=CO[C@H](C#CC)/C=C\CCO: 2

C8H6ClN (±1.9 kJ/mol)

Clc1ccc([C@H]2C=N2)cc1: 0
ClC#CCc1ccncc1: 30

C12H11N3S (±1.1 kJ/mol)

C(=N\c1cccc2nccnc12)/[C@H]1CCS1: 0
C(=N/c1cccc2nccnc12)/[C@H]1CCS1: 3

C9H15P (±1.9 kJ/mol)

C=CC/C=C/C(=C)P(C)C: 0
C=C(C)CC=C=CP(C)C: 35
CP(C)CC#CC1CCC1: 63

C8H12O2S (±2 kJ/mol)

C[S@](=O)CCCc1ccco1: 0
C=C(C)COC(=S)C[C@H]1CO1: 89
C#CC[C@H](CC=O)C[S@@](C)=O: 135

C8H11N5O5 (±1.2 kJ/mol)

CC(=O)N[C@]1(NO)Cc2nonc2[C@H]([N+](=O)[O-])C1: 0
CC(=O)N[C@]1(NO)Cc2nonc2[C@@H]([N+](=O)[O-])C1: 0